## Computed enthalpies of isomers of C8H10O3 (isolated molecules, 298.15 K, ±0.2 kcal/mol)

| isomer | enthalpy above the lowest of these (kcal/mol) |
| --- | --- |
| C=C(C)/C=C\C(=O)CC(=O)O | 5.8 |
| C=C(C)/C=C/C(=O)CC(=O)O | 0.0 |